Calculated acidities (isolated molecules, 298.15 K, ±2 kJ/mol)

**CC(C)(C)c1nc(C(N)=O)cs1**

ion formed: atom, deprotonation enthalpy (kJ/mol)
CC(C)(C)c1nc(C([NH-])=O)cs1: N, 1507

**CC(C)(C)c1nc(CN)cs1**

CC(C)(C)c1nc(C[NH-])cs1: N, 1633

**CC(C)(C)c1nc(CO)cs1**

CC(C)(C)c1nc(C[O-])cs1: O, 1544

**CC(C)(C)c1nc(O)cs1**

CC(C)(C)c1nc([O-])cs1: O, 1453

**CC(C)(C)c1nc(S(C)(=O)=O)cs1**

[CH2-]S(=O)(=O)c1csc(C(C)(C)C)n1: C, 1518